## Bond lengths and angles, calculated (isolated molecules, atoms numbered as in the SMILES, hydrogens last)

### NCc1cc2ccc(Br)cc2o1

bond: length (Å)
N1-C2: 1.461
C2-C3: 1.488
C3:C4: 1.354
C4:C5: 1.441
C5:C6: 1.396
C6:C7: 1.387
C7:C8: 1.399
C8-Br9: 1.890
C8:C10: 1.386
C10:C11: 1.385
C11:O12: 1.361
O12:C3: 1.377
C11:C5: 1.397

angle: value (degrees)
N1-C2-C3: 115.0
C2-C3-C4: 133.0
C2-C3-O12: 115.4
C4-C3-O12: 111.5
C3-C4-C5: 106.4
C4-C5-C6: 135.9
C4-C5-C11: 105.2
C6-C5-C11: 118.9
C5-C6-C7: 118.7
C6-C7-C8: 120.2
C7-C8-Br9: 118.7
C7-C8-C10: 122.7
Br9-C8-C10: 118.6
C8-C10-C11: 115.4

### C1C[C@@H]2C[C@@H]3CNCO[C@@H]3C[C@@H]2C1

bond: length (Å)
C1-C2: 1.547
C2-C3: 1.529
C3-C4: 1.526
C4-C5: 1.525
C5-C6: 1.531
C6-N7: 1.461
N7-C8: 1.435
C8-O9: 1.422
O9-C10: 1.426
C10-C11: 1.519
C11-C12: 1.527
C12-C13: 1.536
C13-C1: 1.545
C12-C3: 1.534
C10-C5: 1.531

angle: value (degrees)
C2-C1-C13: 106.1
C1-C2-C3: 105.3
C2-C3-C4: 112.1
C2-C3-C12: 102.7
C4-C3-C12: 110.8
C3-C4-C5: 112.0
C4-C5-C6: 112.6
C4-C5-C10: 110.6
C6-C5-C10: 108.6
C5-C6-N7: 113.0
C6-N7-C8: 110.6
N7-C8-O9: 114.4
C8-O9-C10: 110.6
O9-C10-C11: 109.2

### C1C[C@@H]2C[C@@H]3CNCO[C@@H]3C[C@H]2C1

bond: length (Å)
C1-C2: 1.549
C2-C3: 1.525
C3-C4: 1.513
C4-C5: 1.532
C5-C6: 1.549
C6-N7: 1.458
N7-C8: 1.438
C8-O9: 1.435
O9-C10: 1.421
C10-C11: 1.522
C11-C12: 1.514
C12-C13: 1.525
C13-C1: 1.549
C12-C3: 1.523
C10-C5: 1.536

angle: value (degrees)
C2-C1-C13: 105.9
C1-C2-C3: 104.3
C2-C3-C4: 118.0
C2-C3-C12: 102.5
C4-C3-C12: 110.4
C3-C4-C5: 111.4
C4-C5-C6: 110.2
C4-C5-C10: 112.7
C6-C5-C10: 107.8
C5-C6-N7: 113.3
C6-N7-C8: 111.0
N7-C8-O9: 114.5
C8-O9-C10: 111.6
O9-C10-C11: 108.6

### S/C=C\Cl

bond: length (Å)
S1-C2: 1.739
C2=C3: 1.333
C3-Cl4: 1.722

angle: value (degrees)
S1-C2-C3: 128.5
C2-C3-Cl4: 123.4